**Calculated geometry and vibrations (isolated molecules, Å, at the energy minimum)**

CN[C@@H]1CC[C@@H]2CCCC[C@@H]3CCC[C@]32C1, C15H27N:

43
CN[C@@H]1CC[C@@H]2CCCC[C@@H]3CCC[C@]32C1
C -2.851 2.521 -1.392
N -1.507 2.275 -1.895
C -0.552 1.902 -0.855
C 0.860 2.010 -1.406
C 1.884 1.538 -0.379
C 1.627 0.097 0.076
C 1.965 -0.902 -1.040
C 2.165 -2.336 -0.542
C 0.908 -3.207 -0.501
C -0.361 -2.536 0.040
C -0.139 -1.476 1.113
C -1.365 -1.280 2.018
C -1.220 0.132 2.621
C 0.047 0.714 1.976
C 0.205 -0.039 0.641
C -0.819 0.474 -0.386
H -3.458 2.952 -2.185
H -2.874 3.199 -0.528
H -3.318 1.584 -1.095
H -1.170 3.116 -2.345
H -0.641 2.584 0.007
H 0.922 1.405 -2.314
H 1.066 3.044 -1.694
H 1.853 2.203 0.487
H 2.891 1.612 -0.794
H 2.321 -0.116 0.898
H 2.893 -0.563 -1.506
H 1.209 -0.883 -1.829
H 2.897 -2.839 -1.176
H 2.614 -2.293 0.453
H 1.133 -4.089 0.103
H 0.700 -3.578 -1.507
H -1.008 -3.314 0.453
H -0.930 -2.095 -0.780
H 0.694 -1.794 1.753
H -1.417 -2.059 2.778
H -2.278 -1.359 1.424
H -1.140 0.110 3.707
H -2.089 0.746 2.383
H 0.001 1.796 1.870
H 0.919 0.488 2.596
H -1.825 0.402 0.032
H -0.811 -0.150 -1.282

Vibrational wavenumbers, cm⁻¹: 52, 84, 87, 119, 159, 169, 178, 210, 233, 250, 280, 294, 314, 342, 362, 410, 413, 440, 472, 492, 508, 511, 549, 643, 645, 735, 757, 798, 803, 819, 837, 853, 883, 895, 922, 929, 946, 962, 980, 1003, 1005, 1016, 1032, 1046, 1058, 1070, 1083, 1099, 1108, 1123, 1136, 1138, 1149, 1160, 1176, 1187, 1193, 1221, 1230, 1243, 1256, 1259, 1263, 1282, 1284, 1301, 1317, 1322, 1329, 1332, 1334, 1347, 1352, 1371, 1374, 1388, 1391, 1392, 1395, 1400, 1411, 1416, 1459, 1482, 1490, 1492, 1494, 1497, 1499, 1501, 1505, 1507, 1510, 1514, 1522, 1527, 2924, 2961, 2988, 2990, 3020, 3021, 3023, 3026, 3028, 3032, 3036, 3040, 3045, 3055, 3058, 3060, 3068, 3069, 3075, 3080, 3083, 3084, 3093, 3102, 3111, 3125, 3514
Zero-point energy: 253.1 kcal/mol
Entropy at 298.15 K (vibrations below 60 cm^-1 counted as 60): 502.5 J/(mol K)
Rotational constants (GHz): 0.694, 0.449, 0.369

C=C(C)CC(=O)/C=C(/C)O, C8H12O2:

22
C=C(C)CC(=O)/C=C(/C)O
C 0.147 2.150 1.863
C -0.768 1.313 1.374
C -1.445 0.273 2.215
C -1.180 1.355 -0.076
C -0.830 0.059 -0.778
O -1.731 -0.703 -1.156
C 0.566 -0.254 -0.956
C 0.946 -1.420 -1.548
C 2.362 -1.824 -1.762
O 0.068 -2.311 -1.987
H 0.439 2.113 2.904
H 0.620 2.896 1.238
H -1.260 -0.728 1.820
H -1.097 0.310 3.244
H -2.527 0.418 2.205
H -2.259 1.486 -0.164
H -0.675 2.180 -0.579
H 1.316 0.435 -0.603
H 2.557 -2.757 -1.236
H 3.045 -1.059 -1.406
H 2.534 -2.002 -2.822
H -0.827 -1.930 -1.789

Vibrational wavenumbers, cm⁻¹: 19, 56, 70, 137, 168, 180, 190, 228, 362, 370, 390, 411, 489, 509, 580, 638, 702, 765, 793, 859, 915, 921, 944, 960, 971, 998, 1035, 1045, 1066, 1071, 1151, 1205, 1273, 1304, 1324, 1398, 1419, 1420, 1450, 1465, 1472, 1482, 1490, 1499, 1500, 1655, 1692, 1708, 3032, 3051, 3054, 3093, 3112, 3125, 3132, 3143, 3159, 3192, 3224, 3232
Zero-point energy: 116.2 kcal/mol
Entropy at 298.15 K (vibrations below 60 cm^-1 counted as 60): 435.8 J/(mol K)
Rotational constants (GHz): 2.282, 0.749, 0.654

CCC(=O)/C=C(/O)C(N)=O, C6H9NO3:

19
CCC(=O)/C=C(/O)C(N)=O
C -1.110 2.144 -2.065
C -1.451 1.272 -0.872
C -0.294 0.417 -0.404
O 0.776 0.457 -1.003
C -0.593 -0.402 0.768
C 0.175 -1.266 1.475
O -0.371 -1.881 2.524
C 1.620 -1.715 1.326
N 2.355 -1.226 0.335
O 2.012 -2.525 2.163
H -1.973 2.737 -2.360
H -0.290 2.818 -1.829
H -0.800 1.537 -2.913
H -2.283 0.599 -1.095
H -1.781 1.873 -0.021
H -1.602 -0.302 1.147
H 0.355 -2.441 2.874
H 3.306 -1.541 0.267
H 1.948 -0.554 -0.318

Vibrational wavenumbers, cm⁻¹: 46, 70, 105, 159, 177, 226, 282, 328, 349, 416, 424, 506, 549, 564, 639, 701, 760, 784, 786, 811, 850, 876, 929, 1025, 1063, 1094, 1147, 1174, 1285, 1288, 1318, 1382, 1410, 1423, 1463, 1490, 1502, 1509, 1633, 1669, 1725, 1749, 3033, 3057, 3068, 3135, 3139, 3172, 3290, 3482, 3674
Zero-point energy: 95.4 kcal/mol
Entropy at 298.15 K (vibrations below 60 cm^-1 counted as 60): 416.5 J/(mol K)
Rotational constants (GHz): 2.981, 0.718, 0.583

CCC(=O)/C=C(\O)C(N)=O, C6H9NO3:

19
CCC(=O)/C=C(\O)C(N)=O
C -0.102 -3.221 1.183
C 0.408 -1.799 1.304
C -0.095 -0.884 0.219
O -0.848 -1.302 -0.668
C 0.332 0.505 0.250
C -0.096 1.366 -0.700
O -0.908 1.030 -1.701
C 0.332 2.810 -0.683
N -0.174 3.538 -1.699
O 1.068 3.243 0.182
H 0.201 -3.663 0.237
H 0.289 -3.834 1.993
H -1.189 -3.248 1.222
H 1.500 -1.760 1.277
H 0.125 -1.350 2.260
H 0.987 0.877 1.021
H -1.096 0.064 -1.573
H 0.054 4.513 -1.752
H -0.786 3.115 -2.370

Vibrational wavenumbers, cm⁻¹: 47, 60, 118, 129, 144, 220, 238, 288, 314, 370, 398, 474, 538, 583, 584, 634, 686, 788, 806, 847, 858, 921, 936, 1019, 1081, 1098, 1103, 1129, 1183, 1286, 1360, 1385, 1420, 1429, 1451, 1462, 1502, 1510, 1612, 1664, 1705, 1775, 3034, 3058, 3069, 3137, 3139, 3205, 3235, 3610, 3752
Zero-point energy: 94.9 kcal/mol
Entropy at 298.15 K (vibrations below 60 cm^-1 counted as 60): 425.4 J/(mol K)
Rotational constants (GHz): 3.577, 0.640, 0.546